## Enthalpies of isomers, computed (isolated molecules, 298.15 K)

### C14H19F2N3OS2 (±1.3 kJ/mol)

isomer: ΔH relative to the lowest isomer listed (kJ/mol)
Nc1nc(/C=C(/C(F)F)[C@H](O)[C@H]2CCC[C@H]3SCN[C@@H]23)cs1: 0.0
Nc1nc(/C=C(/C(F)F)[C@H](O)[C@@H]2CCC[C@H]3SCN[C@@H]23)cs1: 9.4
Nc1nc(/C=C(/C(F)F)[C@H](O)[C@H]2CCC[C@@H]3SCN[C@H]23)cs1: 13.0
Nc1nc(/C=C(/C(F)F)[C@H](O)[C@H]2CCC[C@H]3SCN[C@H]23)cs1: 14.6

### C8H13FO (±0.8 kJ/mol)

OC[C@H]1C=CCC[C@@H]1CF: 0.0
OC[C@H]1C=CCC[C@H]1CF: 2.4

### C8H6ClNO2 (±0.9 kJ/mol)

O=[N+]([O-])c1ccc(/C=C/Cl)cc1: 0.0
O=[N+]([O-])c1ccc(/C=C\Cl)cc1: 3.4

### C13H13NO (±3 kJ/mol)

OCc1cccc(Cc2ccccc2)n1: 0.0
OCc1ccc(Cc2ccccc2)cn1: 7.4
COc1cccc(Cc2ccccc2)n1: 8.9
OCc1ccncc1Cc1ccccc1: 18.9
COc1ccc(Cc2ccccc2)nc1: 47.2
COc1cnccc1Cc1ccccc1: 49.0

### C10H21BN2O3 (±1.1 kJ/mol)

C[C@]12CCCN[C@@H]1CC[C@H](OCB(O)O)N2: 0.0
C[C@]12CCCN[C@@H]1CC[C@@H](OCB(O)O)N2: 13.2
C[C@]12CCCN[C@H]1CC[C@H](OCB(O)O)N2: 15.2
C[C@]12CCCN[C@H]1CC[C@@H](OCB(O)O)N2: 25.6

### C8H16OSSi (±0.9 kJ/mol)

CSCC(=O)/C=C/[Si](C)(C)C: 0.0
CSCC(=O)/C=C\[Si](C)(C)C: 2.7